## Calculated enthalpies of homolysis of C=Cc1coc(C=C)n1 (isolated molecules, 298.15 K, from a machine-learned potential, ±0.5 kcal/mol)

bond: radicals formed; enthalpy of homolysis (kcal/mol)
- C-C: C=Cc1co[c]n1 + vinyl radical ([CH]=C); 125.4
- C-C: vinyl radical ([CH]=C) + C=Cc1n[c]co1; 124.4
- C-H: C=Cc1[c]oc(C=C)n1 + hydrogen atom ([H]); 121.1
- C-H: [CH]=Cc1coc(C=C)n1 + hydrogen atom ([H]); 112.8
- C-H: [CH]=Cc1nc(C=C)co1 + hydrogen atom ([H]); 112.8
- C-H: C=[C]c1coc(C=C)n1 + hydrogen atom ([H]); 110.3
- C-H: C=[C]c1nc(C=C)co1 + hydrogen atom ([H]); 108.0